Weakest bonds of unstable molecules, calculated (gas phase, 298.15 K, from a machine-learned potential, ±2 kJ/mol):

| molecule | weakest bond | bond dissociation enthalpy (kJ/mol) |
| --- | --- | --- |
| CC(CN(C)C)O[N+](=O)[O-] | N-O | 164.1 |
| C=CCCCCC(=O)OO | O-O | 193.2 |
| O=C1CC(=O)N([N+](=O)[O-])C(=O)N1 | N-N | 189.6 |
| CSCCC(C)N[N+](=O)[O-] | N-N | 214.7 |
| CN(CCN)[N+](=O)[O-] | N-N | 196.7 |
| O=C(Cc1ccc(C(F)(F)F)cc1)OO[N+](=O)[O-] | N-O | 121.0 |
| COOCC(=O)CNC(C)=O | O-O | 166.2 |